Distorted molecules: calculated positions (Å), displacements from the relaxed shape (Å), forces (meV/Å, ±9) and work on the way back, half of force times distance (meV); atoms in the order of the SMILES, hydrogens last

## C[S@](=O)[C@H]1CC[C@H](S)C1

atom x y z dx dy dz Fx Fy Fz work
C1 0.895 1.998 -2.095 0.012 0.016 -0.001 -1300 -663 -42 13
S2 0.610 2.008 -0.311 -0.008 -0.015 0.008 54 389 -337 4
O3 1.934 1.753 0.311 -0.008 -0.035 -0.001 0 -61 89 -1
C4 -0.317 0.468 -0.208 -0.015 0.002 -0.018 354 141 1069 12
C5 0.556 -0.742 -0.524 0.000 0.029 0.003 -2045 -1890 -648 28
C6 0.451 -1.688 0.735 -0.029 -0.014 0.020 1288 241 -894 29
C7 -0.797 -1.235 1.438 -0.014 -0.004 -0.016 -62 406 1753 14
S8 -2.173 -2.033 0.652 0.039 -0.021 0.018 -1778 285 12 38
C9 -0.791 0.305 1.252 -0.033 0.024 -0.012 1167 -1011 28 32
H10 1.465 2.876 -2.318 -0.017 0.021 0.021 413 356 -192 2
H11 -0.091 2.035 -2.616 -0.015 0.004 -0.010 666 70 380 7
H12 1.402 1.070 -2.362 -0.022 -0.005 -0.006 150 222 4 2
H13 -1.182 0.550 -0.825 -0.023 -0.014 0.031 -487 92 -730 6
H14 1.568 -0.501 -0.693 -0.020 -0.014 0.032 1134 413 -288 19
H15 0.116 -1.248 -1.446 -0.042 0.023 -0.038 762 520 1144 32
H16 0.463 -2.762 0.461 -0.017 -0.027 -0.009 -72 616 198 9
H17 1.350 -1.478 1.354 0.015 0.001 -0.010 -662 -216 -173 4
H18 -0.812 -1.560 2.511 -0.033 -0.034 0.010 151 535 -824 16
H19 -3.183 -1.323 1.301 -0.022 0.021 0.002 912 -669 -592 18
H20 -1.726 0.791 1.466 -0.017 0.024 -0.007 -354 157 85 -5
H21 0.003 0.687 1.914 0.003 -0.009 -0.022 -293 67 -41 0

Sum of the work: 279 meV. Energy above the relaxed shape: 284 meV

## O=C(O)[SiH2]Cc1ccc(C(F)(F)F)cc1

atom x y z dx dy dz Fx Fy Fz work
O1 -0.686 0.104 3.243 -0.010 0.068 -0.068 -2313 -1162 781 54
C2 0.446 0.400 3.079 -0.007 -0.018 -0.030 1647 886 -588 5
O3 1.494 -0.242 3.610 -0.033 -0.045 -0.036 1903 3351 -2974 53
Si4 0.781 1.920 2.071 -0.068 -0.035 0.032 2752 1644 -894 137
C5 -0.482 2.081 0.734 0.015 0.027 -0.011 -2199 -3002 902 62
C6 -0.490 0.825 -0.199 -0.054 -0.060 -0.001 2722 4467 -263 207
C7 0.403 0.940 -1.292 0.027 0.008 0.041 -119 42 630 -11
C8 0.561 -0.166 -2.078 0.101 -0.013 0.117 -3024 -1674 624 105
C9 -0.287 -1.339 -1.913 -0.014 -0.036 0.014 1637 3995 2101 69
C10 -0.133 -2.426 -2.821 0.019 0.068 0.006 -421 -4113 -138 144
F11 -1.236 -3.171 -2.930 0.043 0.043 -0.069 -1375 -632 1311 88
F12 0.081 -2.181 -4.063 -0.056 -0.036 0.023 1731 1945 -2125 108
F13 0.837 -3.327 -2.425 0.014 -0.003 -0.001 -190 871 42 3
C14 -1.084 -1.356 -0.753 -0.002 0.012 0.045 233 -4508 -3976 117
C15 -1.176 -0.306 0.020 -0.015 -0.026 -0.040 -1499 1565 3930 88
H16 1.153 -0.837 4.171 -0.036 0.098 -0.005 -1824 -3877 3427 166
H17 0.796 3.139 2.999 -0.025 0.025 0.047 -131 -797 -461 19
H18 2.246 1.820 1.421 0.064 0.006 -0.009 -1588 91 716 54
H19 -1.471 2.043 1.261 -0.015 -0.040 -0.004 669 364 -258 12
H20 -0.429 2.988 0.209 -0.041 -0.005 0.008 219 1101 -817 11
H21 0.981 1.865 -1.540 0.039 0.037 0.008 -707 -905 540 28
H22 1.055 -0.027 -2.955 -0.028 0.075 0.121 1788 -152 -2310 170
H23 -1.660 -2.266 -0.570 -0.004 -0.005 0.027 112 365 93 0
H24 -1.764 -0.382 0.936 0.021 -0.049 -0.005 -25 138 -291 3

Sum of the work: 1691 meV. Energy above the relaxed shape: 1683 meV

## CSCO/C=C\[SiH3]

atom x y z dx dy dz Fx Fy Fz work
C1 1.098 -0.283 2.132 0.007 0.086 -0.167 2820 526 9152 732
S2 1.379 1.336 1.646 0.000 0.038 -0.038 2189 979 169 -15
C3 -0.168 1.657 0.984 0.094 0.040 -0.043 -2557 -9186 3434 378
O4 -0.612 0.636 0.091 0.038 -0.100 0.102 1469 2839 -3753 305
C5 -0.031 0.963 -1.253 -0.086 0.104 -0.083 -184 2893 7733 163
C6 -0.103 -0.008 -1.985 -0.091 0.083 0.120 492 -7300 -7617 782
Si7 -0.997 -1.661 -1.882 -0.028 -0.005 -0.031 -1883 1576 2237 12
H8 2.090 -0.821 2.597 0.063 -0.105 -0.132 -1761 1912 -1022 88
H9 0.407 -0.412 3.096 0.083 -0.048 0.025 953 517 -2253 1
H10 0.903 -0.942 1.479 0.103 0.086 -0.007 -2180 -4254 -5267 277
H11 -0.218 2.551 0.729 0.043 -0.101 0.047 -691 7882 -2919 481
H12 -0.973 1.370 1.661 0.036 -0.122 -0.145 318 1256 1371 170
H13 0.693 1.748 -1.295 0.060 -0.023 -0.030 -157 752 139 15
H14 0.555 -0.020 -2.880 0.022 -0.120 0.140 -645 481 243 19
H15 -0.752 -2.536 -2.930 -0.094 0.055 0.020 652 -889 -1656 72
H16 -2.526 -1.431 -1.872 -0.101 -0.015 -0.032 1049 -89 -19 52
H17 -0.685 -2.400 -0.641 -0.089 -0.108 -0.071 114 104 25 12

Sum of the work: 3544 meV. Energy above the relaxed shape: 3426 meV

## CN(C)CC=C=COc1ccccc1

atom x y z dx dy dz Fx Fy Fz work
C1 -3.370 0.988 -0.419 -0.013 -0.019 -0.049 -430 1667 2921 85
N2 -3.138 2.217 0.446 -0.014 0.026 0.006 1362 -2360 -591 42
C3 -3.847 3.308 -0.066 0.049 0.002 0.011 -3046 -15 -1513 83
C4 -1.713 2.526 0.433 -0.003 -0.006 -0.025 324 253 1229 17
C5 -0.885 1.532 1.228 0.026 0.011 -0.004 -1841 585 648 22
C6 0.123 0.882 0.769 -0.005 -0.006 0.018 341 -309 -303 3
C7 1.150 0.294 0.255 -0.030 -0.018 0.023 2629 121 -546 47
O8 1.070 -0.859 -0.500 -0.006 -0.020 0.020 25 104 133 0
C9 2.102 -1.761 -0.349 0.028 0.004 0.011 -855 -191 -429 15
C10 2.864 -1.848 0.806 0.005 -0.002 0.022 -1003 1020 -1053 15
C11 3.832 -2.796 0.844 -0.007 0.038 -0.021 2184 -1264 2922 62
C12 4.031 -3.735 -0.100 0.007 0.001 0.073 -2051 18 -3977 152
C13 3.217 -3.654 -1.300 -0.002 -0.005 0.007 334 252 938 -2
C14 2.238 -2.674 -1.419 -0.008 -0.008 -0.012 1499 1 1866 17
H15 -3.066 1.165 -1.391 -0.007 0.004 0.028 412 427 -2220 32
H16 -2.788 0.199 -0.018 0.003 0.033 -0.043 451 -837 407 22
H17 -4.415 0.768 -0.326 0.001 0.012 0.020 -467 -276 -266 5
H18 -3.628 3.582 -1.121 -0.013 0.015 -0.012 231 -82 283 4
H19 -3.746 4.157 0.549 0.001 -0.024 -0.004 347 1127 721 15
H20 -4.961 3.067 -0.059 -0.007 0.016 0.009 1243 228 -11 3
H21 -1.286 2.652 -0.551 0.010 0.022 0.006 56 -148 -705 3
H22 -1.594 3.501 0.924 0.017 -0.001 -0.027 -55 -87 17 1
H23 -1.247 1.316 2.238 -0.005 -0.010 -0.009 121 206 -228 0
H24 2.198 0.738 0.305 0.021 0.009 -0.012 -1492 -590 45 19
H25 2.719 -1.171 1.616 0.020 -0.006 0.010 -124 307 365 0
H26 4.463 -2.930 1.751 0.014 -0.031 -0.004 -594 525 -585 11
H27 4.744 -4.502 -0.101 -0.040 -0.003 0.000 1000 -729 533 19
H28 3.351 -4.324 -2.145 -0.003 0.023 -0.023 136 -106 322 5
H29 1.644 -2.580 -2.278 0.026 -0.001 0.002 -738 154 -921 11

Sum of the work: 705 meV. Energy above the relaxed shape: 714 meV

## NCCc1ccncc1

atom x y z dx dy dz Fx Fy Fz work
N1 2.019 -1.055 -0.468 -0.073 0.053 0.029 884 -3058 -2964 156
C2 1.529 0.272 -1.269 -0.266 0.079 -0.178 23398 -1418 15992 4591
C3 1.171 0.988 -0.308 0.106 -0.090 -0.225 -7531 13433 15759 2777
C4 -0.252 0.557 0.434 0.017 0.057 0.140 -2209 -1120 -5366 426
C5 -1.364 0.552 -0.581 0.015 -0.093 -0.044 -1999 -1841 3518 7
C6 -2.656 -0.150 -0.316 -0.073 -0.202 -0.138 3472 808 4291 504
N7 -2.865 -0.849 0.994 -0.110 -0.182 0.060 3123 1134 -3820 390
C8 -1.691 -0.996 1.680 -0.001 -0.193 -0.047 -1984 1815 1665 213
C9 -0.492 -0.253 1.528 -0.048 -0.005 0.073 4165 611 961 66
H10 2.660 -1.720 -1.218 0.035 -0.046 -0.077 -2419 2344 2493 192
H11 1.197 -1.675 -0.253 -0.035 -0.065 0.057 804 797 -421 52
H12 1.129 0.024 -1.893 -0.063 -0.106 0.112 -13959 -7407 -21961 398
H13 2.688 0.555 -1.291 -0.052 -0.111 0.063 -2264 -41 -1876 -2
H14 1.173 2.239 -0.487 0.251 0.172 0.034 -673 -3180 -186 361
H15 1.580 1.284 0.984 -0.108 0.102 0.179 894 -1717 -3863 482
H16 -1.256 1.258 -1.356 0.056 0.040 0.096 -142 308 -1201 55
H17 -3.588 0.086 -0.750 -0.135 -0.074 0.062 -587 -2 -1066 -7
H18 -1.925 -1.347 2.691 -0.085 0.037 0.064 574 -615 -399 49
H19 0.566 -0.211 2.262 0.187 0.188 0.123 -3545 -849 -1555 507

Sum of the work: 11217 meV. Energy above the relaxed shape: 10923 meV